# Bond lengths and angles (computed, isolated molecules, atoms numbered as in the SMILES, hydrogens last)

## O=[N+]([O-])[C@@]12CCC[C@@H](/C=N/O)[C@@H]1[C@H](NO)CC2

bond: length (Å)
O1=N2: 1.220
N2-O3: 1.222
N2-C4: 1.537
C4-C5: 1.523
C5-C6: 1.522
C6-C7: 1.521
C7-C8: 1.535
C8-C9: 1.496
C9=N10: 1.273
N10-O11: 1.403
C8-C12: 1.539
C12-C13: 1.545
C13-N14: 1.459
N14-O15: 1.431
C13-C16: 1.550
C16-C17: 1.534
C12-C4: 1.536
C17-C4: 1.522
C5-H18: 1.092
C5-H19: 1.091
C6-H20: 1.092
C6-H21: 1.090
C7-H22: 1.090
C7-H23: 1.095
C8-H24: 1.091
C9-H25: 1.089
O11-H26: 0.960
C12-H27: 1.091
C13-H28: 1.093
N14-H29: 1.013
O15-H30: 0.968
C16-H31: 1.086
C16-H32: 1.088
C17-H33: 1.090
C17-H34: 1.086

angle: value (degrees)
O1-N2-O3: 124.4
O1-N2-C4: 118.8
O3-N2-C4: 116.7
N2-C4-C5: 105.4
N2-C4-C12: 106.6
N2-C4-C17: 108.8
C5-C4-C12: 115.9
C5-C4-C17: 116.0
C12-C4-C17: 103.7
C4-C5-C6: 111.4
C5-C6-C7: 110.2
C6-C7-C8: 111.6
C7-C8-C9: 108.0
C7-C8-C12: 111.0

## O=[N+]([O-])[C@@]12CCC[C@@H](/C=N\O)[C@@H]1[C@H](NO)CC2

bond: length (Å)
O1=N2: 1.221
N2-O3: 1.221
N2-C4: 1.537
C4-C5: 1.524
C5-C6: 1.522
C6-C7: 1.521
C7-C8: 1.535
C8-C9: 1.499
C9=N10: 1.275
N10-O11: 1.415
C8-C12: 1.538
C12-C13: 1.545
C13-N14: 1.448
N14-O15: 1.438
C13-C16: 1.535
C16-C17: 1.541
C12-C4: 1.539
C17-C4: 1.528
C5-H18: 1.092
C5-H19: 1.090
C6-H20: 1.090
C6-H21: 1.092
C7-H22: 1.091
C7-H23: 1.095
C8-H24: 1.091
C9-H25: 1.084
O11-H26: 0.960
C12-H27: 1.090
C13-H28: 1.092
N14-H29: 1.017
O15-H30: 0.959
C16-H31: 1.087
C16-H32: 1.091
C17-H33: 1.085
C17-H34: 1.089

angle: value (degrees)
O1-N2-O3: 124.4
O1-N2-C4: 119.2
O3-N2-C4: 116.3
N2-C4-C5: 105.7
N2-C4-C12: 106.2
N2-C4-C17: 109.4
C5-C4-C12: 115.6
C5-C4-C17: 115.5
C12-C4-C17: 104.1
C4-C5-C6: 111.4
C5-C6-C7: 110.5
C6-C7-C8: 111.5
C7-C8-C9: 107.5
C7-C8-C12: 110.8

## O=[N+]([O-])[C@@]12CCC[C@@H](/C=N\O)[C@H]1[C@H](NO)CC2

bond: length (Å)
O1=N2: 1.221
N2-O3: 1.222
N2-C4: 1.530
C4-C5: 1.517
C5-C6: 1.530
C6-C7: 1.529
C7-C8: 1.540
C8-C9: 1.500
C9=N10: 1.276
N10-O11: 1.415
C8-C12: 1.533
C12-C13: 1.534
C13-N14: 1.458
N14-O15: 1.445
C13-C16: 1.548
C16-C17: 1.541
C12-C4: 1.526
C17-C4: 1.531
C5-H18: 1.087
C5-H19: 1.092
C6-H20: 1.094
C6-H21: 1.090
C7-H22: 1.091
C7-H23: 1.093
C8-H24: 1.091
C9-H25: 1.083
O11-H26: 0.959
C12-H27: 1.096
C13-H28: 1.088
N14-H29: 1.016
O15-H30: 0.959
C16-H31: 1.088
C16-H32: 1.087
C17-H33: 1.090
C17-H34: 1.088

angle: value (degrees)
O1-N2-O3: 124.3
O1-N2-C4: 116.7
O3-N2-C4: 119.0
N2-C4-C5: 107.0
N2-C4-C12: 113.4
N2-C4-C17: 105.0
C5-C4-C12: 111.0
C5-C4-C17: 119.4
C12-C4-C17: 101.1
C4-C5-C6: 109.1
C5-C6-C7: 111.8
C6-C7-C8: 113.9
C7-C8-C9: 111.5
C7-C8-C12: 108.5

## O=[N+]([O-])[C@@]12CCC[C@@H](CCCc3cnno3)[C@@H]1CNC2

bond: length (Å)
O1=N2: 1.221
N2-O3: 1.221
N2-C4: 1.535
C4-C5: 1.521
C5-C6: 1.523
C6-C7: 1.522
C7-C8: 1.528
C8-C9: 1.529
C9-C10: 1.523
C10-C11: 1.529
C11-C12: 1.484
C12:C13: 1.356
C13:N14: 1.376
N14:N15: 1.252
N15:O16: 1.438
C8-C17: 1.537
C17-C18: 1.531
C18-N19: 1.476
N19-C20: 1.468
C17-C4: 1.538
C20-C4: 1.519
O16:C12: 1.334
C5-H21: 1.090
C5-H22: 1.092
C6-H23: 1.092
C6-H24: 1.090
C7-H25: 1.096
C7-H26: 1.090
C8-H27: 1.097
C9-H28: 1.095
C9-H29: 1.093
C10-H30: 1.092
C10-H31: 1.091
C11-H32: 1.090
C11-H33: 1.092
C13-H34: 1.073
C17-H35: 1.091
C18-H36: 1.094
C18-H37: 1.089
N19-H38: 1.008
C20-H39: 1.091
C20-H40: 1.086

angle: value (degrees)
O1-N2-O3: 124.4
O1-N2-C4: 116.4
O3-N2-C4: 119.2
N2-C4-C5: 106.9
N2-C4-C17: 105.9
N2-C4-C20: 109.2
C5-C4-C17: 116.0
C5-C4-C20: 115.9
C17-C4-C20: 102.5
C4-C5-C6: 111.3
C5-C6-C7: 110.7
C6-C7-C8: 112.2
C7-C8-C9: 111.1
C7-C8-C17: 110.7

## O=[N+]([O-])[C@@]12CCC[C@H](CCCc3cnno3)[C@@H]1CNC2

bond: length (Å)
O1=N2: 1.220
N2-O3: 1.224
N2-C4: 1.513
C4-C5: 1.525
C5-C6: 1.523
C6-C7: 1.524
C7-C8: 1.526
C8-C9: 1.527
C9-C10: 1.528
C10-C11: 1.533
C11-C12: 1.485
C12:C13: 1.356
C13:N14: 1.376
N14:N15: 1.252
N15:O16: 1.439
C8-C17: 1.529
C17-C18: 1.537
C18-N19: 1.476
N19-C20: 1.461
C17-C4: 1.528
C20-C4: 1.526
O16:C12: 1.335
C5-H21: 1.092
C5-H22: 1.089
C6-H23: 1.094
C6-H24: 1.090
C7-H25: 1.091
C7-H26: 1.094
C8-H27: 1.094
C9-H28: 1.093
C9-H29: 1.093
C10-H30: 1.090
C10-H31: 1.092
C11-H32: 1.091
C11-H33: 1.090
C13-H34: 1.074
C17-H35: 1.091
C18-H36: 1.091
C18-H37: 1.091
N19-H38: 1.007
C20-H39: 1.089
C20-H40: 1.097

angle: value (degrees)
O1-N2-O3: 124.4
O1-N2-C4: 116.5
O3-N2-C4: 119.1
N2-C4-C5: 108.7
N2-C4-C17: 111.9
N2-C4-C20: 108.5
C5-C4-C17: 113.1
C5-C4-C20: 112.1
C17-C4-C20: 102.3
C4-C5-C6: 112.2
C5-C6-C7: 110.6
C6-C7-C8: 111.0
C7-C8-C9: 111.7
C7-C8-C17: 111.8

## O=[N+]([O-])[C@@]12CCC[C@H]1[C@@H](NS(=O)(=O)C1NCCN1)CCS2

bond: length (Å)
O1=N2: 1.219
N2-O3: 1.223
N2-C4: 1.546
C4-C5: 1.530
C5-C6: 1.552
C6-C7: 1.544
C7-C8: 1.522
C8-C9: 1.522
C9-N10: 1.466
N10-S11: 1.636
S11=O12: 1.433
S11=O13: 1.435
S11-C14: 1.822
C14-N15: 1.438
N15-C16: 1.463
C16-C17: 1.518
C17-N18: 1.470
C9-C19: 1.534
C19-C20: 1.523
C20-S21: 1.820
C8-C4: 1.540
N18-C14: 1.445
S21-C4: 1.788
C5-H22: 1.089
C5-H23: 1.086
C6-H24: 1.086
C6-H25: 1.089
C7-H26: 1.087
C7-H27: 1.089
C8-H28: 1.096
C9-H29: 1.089
N10-H30: 1.012
C14-H31: 1.094
N15-H32: 1.011
C16-H33: 1.087
C16-H34: 1.093
C17-H35: 1.088
C17-H36: 1.093
N18-H37: 1.008
C19-H38: 1.092
C19-H39: 1.091
C20-H40: 1.087
C20-H41: 1.089

angle: value (degrees)
O1-N2-O3: 124.0
O1-N2-C4: 117.5
O3-N2-C4: 118.5
N2-C4-C5: 107.5
N2-C4-C8: 109.7
N2-C4-S21: 110.6
C5-C4-C8: 101.7
C5-C4-S21: 114.3
C8-C4-S21: 112.6
C4-C5-C6: 105.6
C5-C6-C7: 106.3
C6-C7-C8: 103.3
C7-C8-C9: 120.5
C7-C8-C4: 103.6